Computed forces (eV/Å, ±0.009) and positions (Å), a distorted molecule. Atoms in the order of the SMILES, hydrogens last

## C#CCC[C@H](Br)c1ccc(C#N)cc1

Energy above the relaxed shape: 11.95 eV

{"atoms": ["C", "C", "C", "C", "C", "Br", "C", "C", "C", "C", "C", "N", "C", "C", "H", "H", "H", "H", "H", "H", "H", "H", "H", "H"],
 "forces": [[-11.99, 30.19, -28.2], [12.64, -30.76, 27.27], [1.58, 7.37, 0.82], [-3.9, 9.98, -4.61], [2.66, -0.83, -2.0], [-1.13, 0.07, 1.56], [-3.43, -1.52, -0.02], [3.09, 4.65, 2.15], [3.97, 6.89, 10.79], [-6.06, 3.39, -12.8], [-1.33, -10.46, -5.76], [0.93, 9.0, 4.58], [0.62, -2.73, 0.84], [2.22, -9.84, 3.01], [0.83, -2.14, 2.66], [0.04, -2.83, -1.37], [-2.56, -1.23, -1.28], [-0.4, -2.46, -1.39], [2.15, -5.68, 5.17], [2.39, -2.57, 1.91], [-2.37, -2.08, -2.99], [2.24, -6.7, 2.89], [0.58, 0.85, 1.76], [-2.76, 9.42, -5.01]],
 "positions": [[1.02, 3.2, -1.41], [1.3, 2.49, -0.76], [1.88, 1.21, 0.15], [1.13, 1.2, 1.46], [-0.51, 1.2, 1.26], [-1.15, 1.14, 3.0], [-0.54, -0.16, 0.54], [-0.37, -1.5, 1.07], [-0.57, -2.67, 0.26], [-1.1, -2.55, -0.8], [-1.33, -3.71, -1.55], [-1.46, -4.86, -2.15], [-1.45, -1.25, -1.45], [-1.16, -0.09, -0.72], [0.72, 3.96, -2.25], [1.85, 0.47, -0.54], [3.0, 1.57, 0.46], [1.36, 2.29, 2.0], [1.51, 0.61, 2.09], [-1.11, 2.1, 0.6], [0.33, -1.25, 2.16], [-0.24, -3.44, 0.69], [-1.89, -1.37, -2.5], [-1.44, 0.58, -1.25]]}